# Geometry, computed (gas phase, Å, at the energy minimum)

21
C6H5N7O2S
C -2.771 0.052 -0.085
N 0.517 1.006 -1.210
N 2.806 0.813 0.329
S 3.215 1.768 2.493
C -0.189 0.099 -0.499
O -3.829 0.778 -0.459
H 0.342 -3.193 0.345
H -3.517 1.504 -1.021
C -0.208 -2.406 -0.159
H 1.526 1.057 -1.287
N 2.231 0.492 2.529
N 1.422 -1.058 0.945
N -0.261 1.948 -1.748
N -1.481 1.672 -1.398
H -1.248 -2.401 0.163
C 0.417 -1.087 0.156
O -2.869 -0.902 0.638
N 3.477 1.782 0.871
C 2.105 0.100 1.275
C -1.490 0.545 -0.640
H -0.193 -2.570 -1.237

Structure: C/C(=N/c1nnsn1)c1[nH]nnc1C(=O)O